Reaction thermochemistry, calculated (isolated molecules, 298.15 K, ±3 kJ/mol)

reaction,type,reaction enthalpy (kJ/mol),Gibbs energy of reaction (kJ/mol)
COC(=O)N1CC(CO)CC1=O + ClCl ⇌ COC(=O)N1CC(C(O)Cl)CC1=O + Cl,chlorination of a saturated carbon,-142,-138
COC(=O)N1CC(Cc2ccccc2)CC1=O + ClCl ⇌ COC(=O)N1CC(C(Cl)c2ccccc2)CC1=O + Cl,chlorination of a saturated carbon,-124,-117
COC(=O)N1CC(Cl)CC1=O + O ⇌ COC(=O)N1CC(O)CC1=O + Cl,exchange of chlorine for hydroxyl,16,18
COC(=O)N1CC(F)CC1=O + O ⇌ CO + O=C(O)N1CC(F)CC1=O,hydrolysis of the C(=O)-O bond,-4,-6
COC(=O)N1CC(N(C)C)CC1=O + O ⇌ CN(C)C1CC(=O)N(C(=O)O)C1 + CO,hydrolysis of the C(=O)-O bond,-7,-9
COC(=O)N1CC(N)CC1=O + ClCl ⇌ COC(=O)N1CC(N)(Cl)CC1=O + Cl,chlorination of a saturated carbon,-143,-140